Reaction thermochemistry, computed (gas phase, 298.15 K, ±0.8 kcal/mol)

reaction	type	ΔH (kcal/mol)	ΔG (kcal/mol)	log10 K
CC(=O)CC=CC(=O)CC(C)(C)C + Cl → CC(=O)CC(Cl)CC(=O)CC(C)(C)C	addition of hydrogen chloride to the C=C bond	-14.0	-4.0	2.9
CC(=O)CC=CC(=O)CC(C)(C)C + NO → CC(=O)CC=CC(CC(C)(C)C)=NO + O	oxime formation	-11.1	-10.3	7.6